Computed conformers (gas phase, atoms numbered as in the SMILES, hydrogens last, machine-learned potential, ±0.004 eV)

C[C@@H](Br)CC(C)(C)C

conformer,shape,relative energy (eV)
1,C1-C2-C4-C5 150°; C2-C4-C5-C6 58°,0.000
2,C1-C2-C4-C5 92°; C2-C4-C5-C6 67°,0.023
3,C1-C2-C4-C5 -47°; C2-C4-C5-C6 -170°,0.123

C[C@@H](Br)CS(C)(=O)=O

conformer,shape,relative energy (eV)
1,C1-C2-C4-S5 70°; C2-C4-S5-C6 167°,0.000
2,C1-C2-C4-S5 82°; C2-C4-S5-C6 76°,0.029
3,C1-C2-C4-S5 66°; C2-C4-S5-C6 -91°,0.040
4,C1-C2-C4-S5 -49°; C2-C4-S5-C6 -68°,0.081
5,C1-C2-C4-S5 165°; C2-C4-S5-C6 -162°,0.115